Enthalpies of isomers, calculated (isolated molecules, 298.15 K, machine-learned potential, ±3 kJ/mol):

C15H28O2:

isomer: enthalpy above the lowest of these (kJ/mol)
- CCO[C@]1(CCO)CC[C@H]2CCC[C@@H](C)C[C@H]21: 0.0
- CC(C)[C@H]1COC[C@H]1OCC1CCCCCC1: 45.3
- C1CCOC[C@H](CCC[C@H]2CCCOC2)CC1: 58.5
- CO[C@H]1CCCC[C@H](C[C@@H]2CCC[C@H]2OC)C1: 62.1

C3H8O9P2:

- O=C(O)CCO[P@](=O)(O)OP(=O)(O)O: 0.0
- CC(=O)OCO[P@](=O)(O)OP(=O)(O)O: 22.5
- COC(=O)CO[P@](=O)(O)OP(=O)(O)O: 46.8

C7H13FO2:

- CC(=O)OCCCCCF: 0.0
- CCCC(=O)C[C@H](O)CF: 31.2
- CC[C@]1(CO)CO[C@H](F)C1: 40.9
- C=C(C)C[C@H](O)[C@H](O)CF: 87.2
- C=C(C)COCOCCF: 166.2